## Geometry and vibrations of CN(C)[C@@H]1CN(C(F)(F)F)CCO1, C7H13F3N2O (calculated, isolated molecules, Å, at the energy minimum)

Vibrational wavenumbers, cm⁻¹: 54, 59, 104, 132, 144, 208, 223, 252, 254, 296, 299, 345, 373, 426, 450, 475, 506, 567, 590, 603, 632, 703, 813, 856, 894, 935, 995, 1015, 1072, 1074, 1080, 1120, 1123, 1138, 1149, 1158, 1191, 1196, 1235, 1255, 1281, 1283, 1318, 1335, 1354, 1386, 1390, 1404, 1422, 1440, 1450, 1479, 1493, 1496, 1500, 1509, 1510, 1514, 1528, 2998, 3001, 3004, 3007, 3012, 3030, 3086, 3098, 3116, 3126, 3128, 3138, 3145
Zero-point energy: 134.3 kcal/mol
Entropy at 298.15 K (vibrations below 60 cm^-1 counted as 60): 462.6 J/(mol K)
Rotational constants (GHz): 1.568, 0.457, 0.409

26
C7H13F3N2O
C -0.157 -2.900 -0.997
N -0.807 -1.608 -0.825
C -1.137 -1.032 -2.123
C -0.052 -0.754 0.033
C -0.819 0.490 0.447
N 0.025 1.260 1.368
C -0.647 2.331 1.966
F -1.076 3.275 1.093
F -1.730 1.910 2.617
F 0.144 2.962 2.834
C 1.282 1.645 0.721
C 1.989 0.378 0.290
O 1.181 -0.377 -0.591
H 0.062 -3.329 -0.021
H -0.835 -3.571 -1.522
H 0.777 -2.829 -1.565
H -0.248 -0.808 -2.722
H -1.721 -0.123 -2.004
H -1.750 -1.749 -2.666
H 0.187 -1.320 0.941
H -1.072 1.089 -0.433
H -1.731 0.191 0.956
H 1.096 2.277 -0.155
H 1.897 2.192 1.432
H 2.240 -0.218 1.175
H 2.903 0.619 -0.248